Calculated geometry (isolated molecules, Å, at the energy minimum)

C[C@H](N=O)c1ccc([N+](=O)[O-])cc1, C8H8N2O3

21
C[C@H](N=O)c1ccc([N+](=O)[O-])cc1
C -0.93 -1.89 1.98
N 0.72 3.32 -1.51
O 0.79 -3.73 -0.03
C 1.15 1.51 0.10
C 0.43 1.98 -0.99
H 1.43 -0.13 1.43
H -1.85 -1.32 2.04
H -1.58 -0.66 -1.56
C -0.56 1.22 -1.60
O 0.09 3.68 -2.50
H -1.09 1.62 -2.44
C -0.82 -0.05 -1.09
H 1.92 2.14 0.54
C 0.87 0.25 0.59
N 0.86 -2.69 0.56
C -0.43 -1.91 0.54
C -0.12 -0.54 0.01
O 1.56 3.98 -0.94
H -1.12 -2.43 -0.11
H -0.19 -1.43 2.64
H -1.12 -2.91 2.33

Rotational constants (GHz): 2.229, 0.369, 0.356

C[C@H](N=O)c1cccs1, C6H7NOS

16
C[C@H](N=O)c1cccs1
H -1.01 -1.33 1.05
H 1.39 -2.09 0.67
O -2.58 -1.57 -0.63
S 1.16 0.77 -1.11
C -0.47 -1.18 0.12
N -1.45 -1.37 -1.01
C 0.63 -2.21 -0.09
C 1.03 2.39 -0.58
C -0.47 1.29 0.79
H -1.21 1.18 1.56
H -0.09 3.47 0.91
C 0.13 2.53 0.43
H 0.22 -3.21 -0.04
H 1.09 -2.07 -1.07
H 1.63 3.16 -1.05
C -0.01 0.24 0.05

Rotational constants (GHz): 2.616, 1.005, 0.861

C[C@H]([SiH3])N=O, C2H7NOSi

12
C[C@H]([SiH3])N=O
H 0.50 -2.19 0.11
H -1.54 -0.24 0.90
Si 0.82 -1.08 -0.81
C 0.25 0.55 -0.02
H -1.52 1.51 0.75
C -1.24 0.58 0.25
O 0.53 0.62 2.22
N 1.11 0.73 1.16
H 0.07 -1.25 -2.07
H -1.79 0.50 -0.68
H 2.27 -1.05 -1.09
H 0.57 1.33 -0.71

Rotational constants (GHz): 6.127, 2.872, 2.239